Distorted molecules: calculated positions (Å) and forces (eV/Å, ±0.009); atoms in the order of the SMILES, hydrogens last

## O=[N+]([O-])/C=C/C=C/c1ccc(Cl)cc1

Energy above the relaxed shape: 1.094 eV

Positions:
O1 -1.791 -3.495 -4.527
N2 -0.897 -3.175 -3.696
O3 0.181 -3.763 -3.687
C4 -1.157 -2.166 -2.835
C5 -0.220 -1.886 -1.949
C6 -0.439 -0.743 -0.871
C7 0.552 -0.347 -0.054
C8 0.464 0.659 0.973
C9 1.606 0.889 1.731
C10 1.691 1.842 2.750
C11 0.474 2.637 2.933
Cl12 0.444 3.946 4.105
C13 -0.655 2.463 2.094
C14 -0.643 1.453 1.188
H15 -2.154 -1.742 -2.972
H16 0.672 -2.438 -1.939
H17 -1.381 -0.164 -0.856
H18 1.478 -0.985 -0.142
H19 2.480 0.279 1.682
H20 2.494 2.032 3.367
H21 -1.532 3.064 2.269
H22 -1.595 1.344 0.556

Forces:
O1 0.540 0.797 1.162
N2 -0.250 -3.639 -4.037
O3 0.200 0.159 0.329
C4 -1.394 1.787 1.230
C5 -1.462 3.882 3.315
C6 0.063 -1.216 -2.082
C7 0.581 -2.234 -0.748
C8 0.940 0.025 -0.141
C9 0.715 0.535 1.683
C10 -4.986 1.218 -1.309
C11 1.367 -0.411 -0.631
Cl12 0.075 -0.635 -0.390
C13 1.088 0.539 2.042
C14 -2.367 -0.271 -1.997
H15 0.584 0.015 0.260
H16 1.077 -0.501 0.074
H17 0.392 -0.768 -0.315
H18 -0.767 1.095 0.394
H19 0.315 -0.561 -0.701
H20 1.681 0.106 0.989
H21 -0.017 0.119 -0.084
H22 1.625 -0.040 0.954

## Fc1ccc(/C=C/C=C/C=C/C(F)(F)F)cc1

Energy above the relaxed shape: 2.192 eV

Positions:
F1 0.915 1.934 6.232
C2 0.452 1.581 5.095
C3 1.508 1.311 4.183
C4 1.110 0.861 2.913
C5 -0.279 0.871 2.479
C6 -0.647 0.466 1.165
C7 0.145 0.126 0.181
C8 -0.388 -0.215 -1.106
C9 0.366 -0.684 -2.214
C10 -0.217 -1.109 -3.484
C11 0.490 -1.504 -4.562
C12 -0.125 -1.940 -5.791
F13 0.300 -1.189 -6.747
F14 -1.534 -1.784 -5.868
F15 0.183 -3.107 -6.101
C16 -1.195 1.186 3.485
C17 -0.773 1.597 4.711
H18 2.514 1.377 4.460
H19 1.951 0.644 2.205
H20 -1.827 0.375 0.968
H21 1.171 0.075 0.246
H22 -1.506 -0.326 -1.247
H23 1.423 -0.749 -2.158
H24 -1.343 -1.163 -3.577
H25 1.598 -1.604 -4.469
H26 -2.270 1.190 3.224
H27 -1.660 1.917 5.518

Forces:
F1 -0.008 1.036 3.524
C2 6.050 -0.305 -2.143
C3 -3.134 -1.302 -1.911
C4 0.804 0.907 -0.401
C5 1.969 -0.368 2.196
C6 -4.351 0.017 0.650
C7 -0.970 -0.449 -2.370
C8 -0.156 -2.120 -3.002
C9 -2.167 0.822 1.513
C10 -1.355 -0.114 0.112
C11 0.785 0.345 3.090
C12 -2.910 2.905 0.381
F13 1.001 2.080 -2.478
F14 1.690 -0.620 0.797
F15 0.443 -4.792 -0.783
C16 -0.917 -0.135 -2.656
C17 -7.689 1.093 3.197
H18 1.202 0.047 0.452
H19 -1.124 0.083 0.526
H20 2.693 0.420 0.416
H21 2.194 0.131 0.409
H22 1.312 0.545 0.361
H23 0.930 0.133 0.198
H24 1.391 0.338 0.231
H25 -1.029 0.167 -0.513
H26 0.744 0.010 0.304
H27 2.603 -0.874 -2.101